Isomers (computed, isolated molecules, 298.15 K, ±0.2 kcal/mol):

**C9H12N2**

isomer: ΔH relative to the lowest isomer listed (kcal/mol)
CC[C@H]1N[C@H]1c1ccncc1: 0.0
CC[C@H]1N[C@@H]1c1ccncc1: 0.1

**C11H19N5O6S2**

CC(C)(C)n1cnc(S[C@H]2O[C@@H]([N+](=O)[O-])NC[C@]2(O)S(C)(=O)=O)n1: 0.0
CC(C)(C)n1cnc(S[C@H]2O[C@H]([N+](=O)[O-])NC[C@@]2(O)S(C)(=O)=O)n1: 1.5
CC(C)(C)n1cnc(S[C@H]2O[C@H]([N+](=O)[O-])NC[C@]2(O)S(C)(=O)=O)n1: 1.6
CC(C)(C)n1cnc(S[C@H]2O[C@@H]([N+](=O)[O-])NC[C@@]2(O)S(C)(=O)=O)n1: 2.9

**C7H11NO2S**

C=C(C)CC(=O)/N=C\[S@](C)=O: 0.0
C=C(C)CC(=O)/N=C/[S@](C)=O: 1.6

**C16H13NO**

N#CC/C=C/c1cccc(Oc2ccccc2)c1: 0.0
N#CC/C=C\c1cccc(Oc2ccccc2)c1: 1.4